Effects of one substituent, calculated (gas phase, 298.15 K, machine-learned potential, ±2 kJ/mol)

**Bond dissociation enthalpy**

substituent	molecule	product	bond dissociation enthalpy (kJ/mol)
mercapto	CCCCc1cccc(S)c1	CC[CH]Cc1cccc(S)c1 + [H]	415.3
nitro	CCCCc1cccc([N+](=O)[O-])c1	CC[CH]Cc1cccc([N+](=O)[O-])c1 + [H]	415.9
acetamido	CCCCc1cccc(NC(C)=O)c1	CC[CH]Cc1cccc(NC(C)=O)c1 + [H]	415.7
methylsulfonyl	CCCCc1cccc(S(C)(=O)=O)c1	CC[CH]Cc1cccc(S(C)(=O)=O)c1 + [H]	416.0
amino	CCCCc1cccc(N)c1	CC[CH]Cc1cccc(N)c1 + [H]	415.1

**Deprotonation enthalpy**

substituent	molecule	product	deprotonation enthalpy (kJ/mol)
carbamoyl	NC(=O)C1CCN(C(N)=O)C(=O)C1	NC(=O)[C-]1CCN(C(N)=O)C(=O)C1	1516.7
formyl	NC(=O)N1CCC(C=O)CC1=O	NC(=O)N1CC[C-](C=O)CC1=O	1466.8
carboxy	NC(=O)N1CCC(C(=O)O)CC1=O	NC(=O)N1CC[C-](C(=O)O)CC1=O	1487.2
nitro	NC(=O)N1CCC([N+](=O)[O-])CC1=O	NC(=O)N1CC[C-]([N+](=O)[O-])CC1=O	1437.0
methoxycarbonyl	COC(=O)C1CCN(C(N)=O)C(=O)C1	COC(=O)[C-]1CCN(C(N)=O)C(=O)C1	1500.7

substituent	molecule	product	deprotonation enthalpy (kJ/mol)
formyl	O=CCC(=O)CS	O=C[CH-]C(=O)CS	1378.3
phenyl	O=C(CS)Cc1ccccc1	O=C([CH-]c1ccccc1)CS	1431.3
cyano	N#CCC(=O)CS	N#C[CH-]C(=O)CS	1388.2
dimethylamino	CN(C)CC(=O)CS	CN(C)[CH-]C(=O)CS	1488.4
acetyl	CC(=O)CC(=O)CS	CC(=O)[CH-]C(=O)CS	1395.8